**Enthalpies of isomers (computed, gas phase, 298.15 K, machine-learned potential, ±1.4 kJ/mol)**

C7H12O

isomer	enthalpy above the lowest of these (kJ/mol)
C=CCC(C)(C)C=O	0.0
C=CC(C)(C)CC=O	4.7
C=C(/C=C/C)CCO	31.4
C=C(/C=C/CC)CO	40.1
C=C(/C=C/CC)OC	56.8
C=C(C)CO/C=C/C	69.9
C=COCC(=C)CC	75.3
C#CCC(C)(C)CO	90.1
C=CCO[C@H](C)C=C	90.9
C=CCOC/C=C/C	97.8
C#CC(C)(C)CCO	99.2
C#CCC(C)(C)OC	126.3

C15H23N3O3SSi

isomer	enthalpy above the lowest of these (kJ/mol)
C#C[C@H](C)[C@@H]1c2nncnc2C[C@H]1[Si](C)(C)[C@H](OC)S(C)(=O)=O	0.0
C#C[C@H](C)[C@H]1c2nncnc2C[C@@H]1[Si](C)(C)[C@@H](OC)S(C)(=O)=O	2.4
C#C[C@H](C)[C@H]1c2nncnc2C[C@@H]1[Si](C)(C)[C@H](OC)S(C)(=O)=O	3.7
C#C[C@H](C)[C@H]1c2nncnc2C[C@H]1[Si](C)(C)[C@@H](OC)S(C)(=O)=O	20.1

C16H24N2O2

isomer	enthalpy above the lowest of these (kJ/mol)
CC[C@]1(C(=O)Nc2cccnc2)CCCC[C@@H]1CCO	0.0
CC[C@]1(C(=O)Nc2cccnc2)CCCC[C@H]1CCO	11.3